Computed positions (Å) and forces (kJ/mol/Å, ±0.9), a distorted molecule. Atoms in the order of the SMILES, hydrogens last

**C#CC[C@H](O)[C@@H](O)C[N+](=O)[O-]**

Energy above the relaxed shape: 31.4 kJ/mol

{"atoms": ["C", "C", "C", "C", "O", "C", "O", "C", "N", "O", "O", "H", "H", "H", "H", "H", "H", "H", "H", "H"],
 "positions": [[-2.686, -2.416, -1.191], [-1.831, -2.045, -0.426], [-0.762, -1.528, 0.423], [-0.245, -0.196, -0.119], [0.152, -0.308, -1.476], [1.005, 0.25, 0.627], [2.083, -0.613, 0.349], [1.4, 1.662, 0.356], [0.361, 2.635, 0.691], [-0.209, 3.298, -0.161], [0.122, 2.673, 1.89], [-3.454, -2.766, -1.837], [0.062, -2.242, 0.462], [-1.13, -1.383, 1.44], [-1.03, 0.56, -0.016], [-0.558, -0.738, -1.961], [0.824, 0.213, 1.701], [2.045, -0.795, -0.597], [2.321, 1.942, 0.774], [1.517, 1.79, -0.823]],
 "forces": [[3.3, 1.5, 3.1], [-4.4, -1.5, -4.6], [5.4, -1.0, 2.4], [1.3, 13.4, -6.8], [0.5, 0.0, 1.1], [-24.6, -60.8, 99.7], [-0.9, 13.8, -2.6], [-3.9, 57.1, -542.6], [-30.8, 9.5, 79.9], [28.5, -25.2, -1.3], [-37.0, 29.5, 39.8], [0.4, 0.2, 0.3], [-2.0, 1.4, 0.0], [0.3, 0.1, 0.4], [0.0, -0.4, -0.7], [-1.3, -0.2, -0.3], [-12.8, -36.4, 8.6], [0.4, 2.5, -1.8], [87.6, 28.0, 94.4], [-10.1, -31.9, 231.0]]}

Bond to hydrogen, length, relaxed length, force on H away from its neighbour:
C1–H12 1.063 1.063 -0.5
C3–H13 1.091 1.091 -2.4
C3–H14 1.091 1.091 0.3
C4–H15 1.095 1.095 -0.3
O5–H16 0.961 0.961 1.2
C6–H17 1.090 1.090 11.8
O7–H18 0.964 0.964 1.3
C8–H19 1.049 1.085 121.9
C8–H20 1.192 1.084 -233.0